Bonds broken and formed, calculated (gas phase, 298.15 K, bond dissociation enthalpies in kcal/mol, ±0.5 kcal/mol)

CSCC=CCOO + hydrogen, [H][H] → CSCC=CCO + water, O; broken O-O in CSCC=CCOO 44.8, H-H in hydrogen, [H][H] 104.1; formed O-H in CSCC=CCO 105.5, O-H in water, O 118.6; ΔH 148.9 - 224.1 = -75.2 kcal/mol